## Conformers (calculated, isolated molecules, atoms numbered as in the SMILES, hydrogens last, ±0.4 kJ/mol)

### CS[C@H]1C[C@H](Br)CO1

{"conformer": "1", "shape": "C1-S2-C3-C4 179°", "energy_above_the_lowest_kj_per_mol": 0.00}
{"conformer": "2", "shape": "C1-S2-C3-C4 -175°", "energy_above_the_lowest_kj_per_mol": 2.01}
{"conformer": "3", "shape": "C1-S2-C3-C4 -65°", "energy_above_the_lowest_kj_per_mol": 8.04}
{"conformer": "4", "shape": "C1-S2-C3-C4 -58°", "energy_above_the_lowest_kj_per_mol": 9.26}
{"conformer": "5", "shape": "C1-S2-C3-C4 76°", "energy_above_the_lowest_kj_per_mol": 12.83}

### CS[C@H]1C[C@@H](Br)CO1

{"conformer": "1", "shape": "C1-S2-C3-C4 179°", "energy_above_the_lowest_kj_per_mol": 0.00}
{"conformer": "2", "shape": "C1-S2-C3-C4 -65°", "energy_above_the_lowest_kj_per_mol": 8.34}
{"conformer": "3", "shape": "C1-S2-C3-C4 -62°", "energy_above_the_lowest_kj_per_mol": 9.56}
{"conformer": "4", "shape": "C1-S2-C3-C4 177°", "energy_above_the_lowest_kj_per_mol": 11.54}
{"conformer": "5", "shape": "C1-S2-C3-C4 63°", "energy_above_the_lowest_kj_per_mol": 14.71}